# Bond dissociation enthalpy by substituent (calculated, isolated molecules, 298.15 K, ±2 kJ/mol)

substituent    molecule                 product                           bond dissociation enthalpy (kJ/mol)
vinyl          C=CCOC(=O)C(N)N(C)C      C=C[CH]OC(=O)C(N)N(C)C + [H]      348.9
ethynyl        C#CCOC(=O)C(N)N(C)C      C#C[CH]OC(=O)C(N)N(C)C + [H]      366.7
acetyl         CC(=O)COC(=O)C(N)N(C)C   CC(=O)[CH]OC(=O)C(N)N(C)C + [H]   377.5
formyl         CN(C)C(N)C(=O)OCC=O      CN(C)C(N)C(=O)O[CH]C=O + [H]      386.8
carbamoyl      CN(C)C(N)C(=O)OCC(N)=O   CN(C)C(N)C(=O)O[CH]C(N)=O + [H]   388.5
methylthio     CSCOC(=O)C(N)N(C)C       CS[CH]OC(=O)C(N)N(C)C + [H]       392.8
dimethylamino  CN(C)COC(=O)C(N)N(C)C    CN(C)[CH]OC(=O)C(N)N(C)C + [H]    402.6
methyl         CCOC(=O)C(N)N(C)C        C[CH]OC(=O)C(N)N(C)C + [H]        410.0
ethyl          CCCOC(=O)C(N)N(C)C       CC[CH]OC(=O)C(N)N(C)C + [H]       411.9
acetamido      CC(=O)NCOC(=O)C(N)N(C)C  CC(=O)N[CH]OC(=O)C(N)N(C)C + [H]  413.8
chloro         CN(C)C(N)C(=O)OCCl       CN(C)C(N)C(=O)O[CH]Cl + [H]       414.6
H              COC(=O)C(N)N(C)C         [CH2]OC(=O)C(N)N(C)C + [H]        416.7